Computed bond strengths (gas phase, 298.15 K, ±0.02 eV)

OCc1cncc(C2CC2)c1:

bond: radicals formed | bond dissociation enthalpy (eV)
C-O: [OH] + [CH2]c1cncc(C2CC2)c1 | 3.538
C-C: [CH2]O + [c]1cncc(C2CC2)c1 | 4.314
C-C: OCc1c[c]cnc1 + [CH]1CC1 | 4.916
O-H: [O]Cc1cncc(C2CC2)c1 + [H] | 4.564
C-H: O[CH]c1cncc(C2CC2)c1 + [H] | 3.606
C-H: OCc1[c]ncc(C2CC2)c1 + [H] | 4.648
C-H: OCc1cn[c]c(C2CC2)c1 + [H] | 4.606
C-H: OCc1cncc([C]2CC2)c1 + [H] | 4.262
C-H: OCc1cncc(C2[CH]C2)c1 + [H] | 4.701
C-H: OCc1[c]c(C2CC2)cnc1 + [H] | 4.863

N#Cc1ccc(CC=C[SiH3])cc1:

C-C: [C]#N + [SiH3]C=CCc1cc[c]cc1 | 5.815
C-C: N#Cc1cc[c]cc1 + [CH2]C=C[SiH3] | 3.849
C-C: [CH2]c1ccc(C#N)cc1 + [CH]=C[SiH3] | 3.724
C-Si: [CH]=CCc1ccc(C#N)cc1 + [SiH3] | 4.250
C-H: N#Cc1[c]cc(CC=C[SiH3])cc1 + [H] | 4.962
C-H: N#Cc1c[c]c(CC=C[SiH3])cc1 + [H] | 4.920
C-H: N#Cc1ccc([CH]C=C[SiH3])cc1 + [H] | 3.534
C-H: N#Cc1ccc(C[C]=C[SiH3])cc1 + [H] | 4.616
C-H: N#Cc1ccc(CC=[C][SiH3])cc1 + [H] | 4.517
Si-H: N#Cc1ccc(CC=C[SiH2])cc1 + [H] | 3.922

COC(=O)CN=CCSC:

C-O: [CH3] + CSCC=NCC([O])=O | 3.831
C-O: C[O] + CSCC=NC[C]=O | 4.347
C-C: CO[C]=O + [CH2]N=CCSC | 3.497
C-N: [CH2]C(=O)OC + CSCC=[N] | 3.067
C-C: [CH]=NCC(=O)OC + [CH2]SC | 3.707
C-S: [CH2]C=NCC(=O)OC + C[S] | 2.793
C-S: COC(=O)CN=CC[S] + [CH3] | 3.304
C-H: [CH2]OC(=O)CN=CCSC + [H] | 4.322
C-H: COC(=O)[CH]N=CCSC + [H] | 3.711
C-H: COC(=O)CN=[C]CSC + [H] | 4.278
C-H: COC(=O)CN=C[CH]SC + [H] | 3.702
C-H: [CH2]SCC=NCC(=O)OC + [H] | 4.116

C=CCc1cccc(C(C)=O)c1:

C-C: [CH]=C + [CH2]c1cccc(C(C)=O)c1 | 3.840
C-C: [CH2]C=C + CC(=O)c1c[c]ccc1 | 3.832
C-C: C=CCc1c[c]ccc1 + C[C]=O | 4.241
C-C: C=CCc1cccc([C]=O)c1 + [CH3] | 3.680
C-H: [CH]=CCc1cccc(C(C)=O)c1 + [H] | 4.825
C-H: C=[C]Cc1cccc(C(C)=O)c1 + [H] | 4.678
C-H: C=C[CH]c1cccc(C(C)=O)c1 + [H] | 3.552
C-H: C=CCc1[c]ccc(C(C)=O)c1 + [H] | 4.889
C-H: C=CCc1c[c]cc(C(C)=O)c1 + [H] | 4.882
C-H: C=CCc1cc[c]c(C(C)=O)c1 + [H] | 4.859
C-H: [CH2]C(=O)c1cccc(CC=C)c1 + [H] | 4.191
C-H: C=CCc1[c]c(C(C)=O)ccc1 + [H] | 4.849

COC(=O)c1csc(CO)n1:

C-O: [CH3] + [O]C(=O)c1csc(CO)n1 | 3.846
C-O: C[O] + O=[C]c1csc(CO)n1 | 4.374
C-C: CO[C]=O + OCc1n[c]cs1 | 4.693
C-C: COC(=O)c1cs[c]n1 + [CH2]O | 4.372
C-O: [CH2]c1nc(C(=O)OC)cs1 + [OH] | 3.532
C-H: [CH2]OC(=O)c1csc(CO)n1 + [H] | 4.306
C-H: COC(=O)c1[c]sc(CO)n1 + [H] | 5.201
C-H: COC(=O)c1csc([CH]O)n1 + [H] | 3.445
O-H: COC(=O)c1csc(C[O])n1 + [H] | 4.599

Oc1ccc(CCc2nnsn2)cc1O:

C-O: [OH] + Oc1[c]ccc(CCc2nnsn2)c1 | 4.890
C-C: Oc1c[c]ccc1O + [CH2]Cc1nnsn1 | 4.573
C-C: [CH2]c1ccc(O)c(O)c1 + [CH2]c1nnsn1 | 2.988
C-C: [CH2]Cc1ccc(O)c(O)c1 + [c]1nnsn1 | 4.848
C-O: Oc1[c]cc(CCc2nnsn2)cc1 + [OH] | 4.894
O-H: [O]c1ccc(CCc2nnsn2)cc1O + [H] | 3.425
C-H: Oc1[c]cc(CCc2nnsn2)cc1O + [H] | 4.920
C-H: Oc1c[c]c(CCc2nnsn2)cc1O + [H] | 4.915
C-H: Oc1ccc([CH]Cc2nnsn2)cc1O + [H] | 3.828
C-H: Oc1ccc(C[CH]c2nnsn2)cc1O + [H] | 3.926
C-H: Oc1[c]c(CCc2nnsn2)ccc1O + [H] | 4.923
O-H: [O]c1cc(CCc2nnsn2)ccc1O + [H] | 3.448

C=CC(C(C)=O)S(C)=O:

C-C: [CH]=C + CC(=O)[CH]S(C)=O | 4.144
C-C: C=C[CH]S(C)=O + C[C]=O | 3.013
C-C: C=CC([C]=O)S(C)=O + [CH3] | 3.821
C-S: C=C[CH]C(C)=O + C[S]=O | 1.546
C-S: C=CC([S]=O)C(C)=O + [CH3] | 2.437
C-H: [CH]=CC(C(C)=O)S(C)=O + [H] | 4.834
C-H: C=[C]C(C(C)=O)S(C)=O + [H] | 4.741
C-H: C=C[C](C(C)=O)S(C)=O + [H] | 3.800
C-H: [CH2]C(=O)C(C=C)S(C)=O + [H] | 4.177
C-H: [CH2]S(=O)C(C=C)C(C)=O + [H] | 4.411

COCNC(=O)c1cccc(N(C)C)c1:

C-O: [CH3] + CN(C)c1cccc(C(=O)NC[O])c1 | 3.658
C-O: C[O] + [CH2]NC(=O)c1cccc(N(C)C)c1 | 3.562
C-N: [CH2]OC + CN(C)c1cccc(C([NH])=O)c1 | 4.105
C-N: COC[NH] + CN(C)c1cccc([C]=O)c1 | 4.194
C-C: COCN[C]=O + CN(C)c1c[c]ccc1 | 4.399
C-N: COCNC(=O)c1c[c]ccc1 + C[N]C | 4.143
C-N: C[N]c1cccc(C(=O)NCOC)c1 + [CH3] | 3.060
C-H: [CH2]OCNC(=O)c1cccc(N(C)C)c1 + [H] | 4.200
C-H: CO[CH]NC(=O)c1cccc(N(C)C)c1 + [H] | 4.084
N-H: COC[N]C(=O)c1cccc(N(C)C)c1 + [H] | 4.652
C-H: COCNC(=O)c1[c]ccc(N(C)C)c1 + [H] | 4.845
C-H: COCNC(=O)c1c[c]cc(N(C)C)c1 + [H] | 4.873
C-H: COCNC(=O)c1cc[c]c(N(C)C)c1 + [H] | 4.832
C-H: [CH2]N(C)c1cccc(C(=O)NCOC)c1 + [H] | 3.906
C-H: COCNC(=O)c1[c]c(N(C)C)ccc1 + [H] | 4.773